## Bond dissociation enthalpy by substituent (calculated, isolated molecules, 298.15 K, ±0.4 kcal/mol)

| substituent | molecule | product | bond dissociation enthalpy (kcal/mol) |
| --- | --- | --- | --- |
| hydroxymethyl | OCCCCCBr | OCC[CH]CCBr + [H] | 98.9 |
| fluoro | FCCCCBr | FC[CH]CCBr + [H] | 100.3 |
| acetyl | CC(=O)CCCCBr | CC(=O)C[CH]CCBr + [H] | 99.6 |
| isopropyl | CC(C)CCCCBr | CC(C)C[CH]CCBr + [H] | 99.1 |
| benzyl | BrCCCCCc1ccccc1 | BrCC[CH]CCc1ccccc1 + [H] | 99.5 |
| acetoxy | CC(=O)OCCCCBr | CC(=O)OC[CH]CCBr + [H] | 99.6 |
| hydroxy | OCCCCBr | OC[CH]CCBr + [H] | 99.7 |
| amino | NCCCCBr | NC[CH]CCBr + [H] | 99.3 |
| ethynyl | C#CCCCCBr | C#CC[CH]CCBr + [H] | 100.2 |
| trifluoromethyl | FC(F)(F)CCCCBr | FC(F)(F)C[CH]CCBr + [H] | 99.9 |
| methoxy | COCCCCBr | COC[CH]CCBr + [H] | 100.2 |
| carbamoyl | NC(=O)CCCCBr | NC(=O)C[CH]CCBr + [H] | 99.2 |